Relaxed molecules, calculated positions (Å). Atoms in the order of the SMILES, hydrogens last

Nc1ccc(C[C@H](O)c2ccc(N)cc2)cc1

C7 [C@H]: H24, O8, C9 anticlockwise seen from C6

atom x y z
N1 -1.648 2.581 -3.437
C2 -0.654 1.893 -2.730
C3 -0.814 0.544 -2.409
C4 0.147 -0.119 -1.658
C5 1.291 0.533 -1.202
C6 2.298 -0.169 -0.338
C7 2.006 0.007 1.153
O8 3.095 -0.608 1.835
C9 0.679 -0.590 1.546
C10 -0.449 0.212 1.694
C11 -1.690 -0.337 1.985
C12 -1.830 -1.718 2.137
N13 -3.064 -2.272 2.492
C14 -0.701 -2.528 1.998
C15 0.534 -1.967 1.703
C16 1.440 1.881 -1.526
C17 0.486 2.557 -2.276
H18 -1.306 3.380 -3.945
H19 -2.202 1.990 -4.033
H20 -1.696 0.016 -2.748
H21 -0.003 -1.164 -1.411
H22 3.301 0.217 -0.526
H23 2.310 -1.239 -0.552
H24 1.983 1.080 1.373
H25 2.883 -0.618 2.771
H26 -0.360 1.284 1.565
H27 -2.554 0.303 2.096
H28 -3.858 -1.726 2.203
H29 -3.172 -3.238 2.228
H30 -0.794 -3.598 2.127
H31 1.400 -2.607 1.593
H32 2.321 2.413 -1.190
H33 0.626 3.603 -2.514

C=C[C@H]1C(=O)NC(=O)[C@H]1C#CC

atom x y z
C1 -0.062 -1.243 -2.789
C2 0.273 -0.855 -1.561
C3 -0.493 -1.251 -0.343
C4 0.334 -2.067 0.650
O5 1.150 -2.914 0.405
N6 -0.070 -1.690 1.921
C7 -0.953 -0.629 1.958
O8 -1.495 -0.201 2.941
C9 -1.072 -0.103 0.522
C10 -0.321 1.146 0.425
C11 0.313 2.169 0.366
C12 1.064 3.419 0.290
H13 0.519 -0.943 -3.648
H14 -0.921 -1.877 -2.966
H15 1.138 -0.223 -1.405
H16 -1.316 -1.906 -0.637
H17 0.256 -2.154 2.754
H18 -2.123 0.082 0.302
H19 1.818 3.368 -0.494
H20 1.565 3.622 1.234
H21 0.398 4.250 0.070

O=N[C@H](CC(F)F)[C@@H]1CO1

C3 [C@H]: H11, C4, C8 anticlockwise seen from N2

atom x y z
O1 -1.395 1.268 -2.153
N2 -0.420 1.535 -1.498
C3 0.042 0.420 -0.602
C4 -0.711 -0.880 -0.795
C5 -0.050 -2.021 -0.067
F6 -0.767 -3.157 -0.271
F7 1.191 -2.235 -0.587
C8 -0.059 0.967 0.799
C9 1.027 1.736 1.396
O10 0.811 0.367 1.756
H11 1.102 0.306 -0.842
H12 -0.754 -1.142 -1.851
H13 -1.737 -0.786 -0.438
H14 0.064 -1.875 1.005
H15 -1.071 1.130 1.159
H16 0.805 2.451 2.176
H17 1.921 1.918 0.815

CC(=O)N[C@H]1CC[C@H](c2cccs2)C1=O

C8 [C@H]: H25, C9, C14 anticlockwise seen from C7

atom x y z
C1 -2.978 -3.055 -2.178
C2 -2.030 -2.671 -1.070
O3 -1.942 -3.301 -0.031
N4 -1.269 -1.565 -1.302
C5 -0.481 -0.997 -0.249
C6 0.824 -1.692 0.132
C7 1.553 -0.599 0.922
C8 1.291 0.692 0.127
C9 1.236 1.969 0.897
C10 1.748 3.184 0.537
C11 1.456 4.211 1.476
C12 0.719 3.758 2.530
S13 0.384 2.084 2.392
C14 -0.006 0.391 -0.635
O15 -0.512 1.084 -1.480
H16 -2.733 -2.578 -3.123
H17 -3.986 -2.763 -1.886
H18 -2.960 -4.134 -2.293
H19 -1.504 -0.948 -2.064
H20 -1.082 -0.898 0.665
H21 1.373 -1.950 -0.776
H22 0.650 -2.600 0.703
H23 2.615 -0.795 1.046
H24 1.116 -0.517 1.919
H25 2.052 0.811 -0.649
H26 2.310 3.332 -0.373
H27 1.784 5.235 1.375
H28 0.370 4.306 3.387

CC(=O)C[C@H](O)/C=C/C(=O)[C@@H]1CO1

C5 [C@H]: H19, O6, C7 anticlockwise seen from C4
C7=C8 E: C5 and C9 on opposite sides

atom x y z
C1 -1.313 4.364 0.177
C2 -0.621 3.225 -0.517
O3 -0.249 3.310 -1.671
C4 -0.410 1.966 0.293
C5 0.480 0.947 -0.416
O6 -0.103 0.517 -1.625
C7 0.716 -0.227 0.471
C8 0.363 -1.480 0.175
C9 0.646 -2.572 1.134
O10 1.129 -2.392 2.237
C11 0.341 -3.968 0.693
C12 0.708 -4.398 -0.663
O13 -0.645 -4.127 -0.327
H14 -1.535 5.155 -0.533
H15 -2.228 4.015 0.655
H16 -0.665 4.750 0.964
H17 -1.391 1.519 0.483
H18 0.004 2.238 1.267
H19 1.448 1.425 -0.615
H20 -0.169 1.307 -2.173
H21 1.199 -0.032 1.423
H22 -0.128 -1.714 -0.757
H23 0.313 -4.698 1.491
H24 0.946 -5.441 -0.827
H25 1.165 -3.686 -1.337

CS(=O)(=O)COCOC(F)(F)F

atom x y z
C1 -2.984 -0.128 0.030
S2 -1.795 0.907 0.821
O3 -2.284 2.253 0.842
O4 -1.382 0.261 2.034
C5 -0.407 0.880 -0.313
O6 0.104 -0.418 -0.469
C7 1.097 -0.757 0.452
O8 2.297 -0.021 0.221
C9 3.117 -0.502 -0.731
F10 2.554 -0.522 -1.939
F11 3.512 -1.750 -0.468
F12 4.183 0.273 -0.779
H13 -2.541 -1.106 -0.137
H14 -3.297 0.336 -0.901
H15 -3.820 -0.200 0.721
H16 -0.760 1.234 -1.279
H17 0.319 1.586 0.094
H18 0.807 -0.504 1.467
H19 1.274 -1.820 0.336